## Computed bonds broken and formed (gas phase, 298.15 K, bond dissociation enthalpies in kJ/mol, ±2 kJ/mol)

COC(=O)C(C)(C)CC(C)=O + S → CS + CC(=O)CC(C)(C)C(=O)O: ΔH -21 kJ/mol
  broken: C-O in COC(=O)C(C)(C)CC(C)=O 367, S-H in S 380
  formed: C-S in CS 311, O-H in CC(=O)CC(C)(C)C(=O)O 457

c1ccc(-c2ccc3nc(C4CC4)[nH]c3c2)cc1 + ClCl → Clc1c(-c2ccccc2)ccc2nc(C3CC3)[nH]c12 + Cl: ΔH -120 kJ/mol
  broken: C-H in c1ccc(-c2ccc3nc(C4CC4)[nH]c3c2)cc1 474, Cl-Cl in ClCl 242
  formed: C-Cl in Clc1c(-c2ccccc2)ccc2nc(C3CC3)[nH]c12 405, H-Cl in Cl 431

CO[SiH2]CN + OO → NO + CO[SiH2]CO: ΔH -83 kJ/mol
  broken: N-C in CO[SiH2]CN 337, O-O in OO 210
  formed: N-O in NO 266, C-O in CO[SiH2]CO 364